Calculated reaction enthalpies from bond strengths (gas phase, 298.15 K, bond dissociation enthalpies in kJ/mol, from a machine-learned potential, ±2 kJ/mol)

CC(=O)OCCCC(C)C + CCl (chloromethane) -> CCCOC(C)=O + CC(C)CCl: ΔH -11.3 kJ/mol
  broken: C-C in CC(=O)OCCCC(C)C 376.5, C-Cl in CCl (chloromethane) 349.7
  formed: C-C in CCCOC(C)=O 379.8, C-Cl in CC(C)CCl 357.7